**Bonds broken and formed, calculated (isolated molecules, 298.15 K, bond dissociation enthalpies in kJ/mol, ±2 kJ/mol)**

CC(CC(C)(C)C)CC(F)(F)F + S → FC(F)(F)CS + CCCC(C)(C)C; broken C-C in CC(CC(C)(C)C)CC(F)(F)F 370.0, S-H in S 380.5; formed C-S in FC(F)(F)CS 315.7, C-H in CCCC(C)(C)C 410.7; ΔH 750.5 - 726.4 = 24.1 kJ/mol

CC(CC(N)=O)C[N+](=O)[O-] + BrBr → CC(Br)CC(N)=O + O=[N+]([O-])CBr; broken C-C in CC(CC(N)=O)C[N+](=O)[O-] 381.1, Br-Br in BrBr 192.5; formed C-Br in CC(Br)CC(N)=O 297.1, C-Br in O=[N+]([O-])CBr 265.3; ΔH 573.6 - 562.4 = 11.2 kJ/mol

CC(CC=O)CC(F)(F)F + S → FC(F)(F)CS + CCCC=O; broken C-C in CC(CC=O)CC(F)(F)F 377.8, S-H in S 380.5; formed C-S in FC(F)(F)CS 315.7, C-H in CCCC=O 413.5; ΔH 758.3 - 729.2 = 29.1 kJ/mol

CC(CC=O)CC(N)=O + O → NC(=O)CO + CCCC=O; broken C-C in CC(CC=O)CC(N)=O 359.7, O-H in O 496.4; formed C-O in NC(=O)CO 385.9, C-H in CCCC=O 413.5; ΔH 856.1 - 799.4 = 56.7 kJ/mol

CC(CCN)CC(=O)O + Br → O=C(O)CBr + CCCCN; broken C-C in CC(CCN)CC(=O)O 355.7, Br-H in Br 364.7; formed C-Br in O=C(O)CBr 259.6, C-H in CCCCN 411.5; ΔH 720.4 - 671.1 = 49.3 kJ/mol

CC(CCN)CC(C)(C)C + Br → NBr + CCC(C)CC(C)(C)C; broken N-C in CC(CCN)CC(C)(C)C 357.2, Br-H in Br 364.7; formed N-Br in NBr 217.8, C-H in CCC(C)CC(C)(C)C 422.0; ΔH 721.9 - 639.8 = 82.1 kJ/mol